## Calculated conformers (isolated molecules, atoms numbered as in the SMILES, hydrogens last, ±0.1 kcal/mol)

### COC(=O)c1c(N[C@@H]2CCOC2)ccc2cocc12

{"conformer": "1", "shape": "C1-O2-C3-O4 0°; O2-C3-C5-C6 180°; C5-C6-N7-C8 -179°; C6-N7-C8-C9 -167°; hydrogen bond N7-H···O4 1.81 Å", "energy_above_the_lowest_kcal_per_mol": 0.00}
{"conformer": "2", "shape": "C1-O2-C3-O4 1°; O2-C3-C5-C6 -180°; C5-C6-N7-C8 173°; C6-N7-C8-C9 -74°; hydrogen bond N7-H···O4 1.81 Å", "energy_above_the_lowest_kcal_per_mol": 0.43}
{"conformer": "3", "shape": "C1-O2-C3-O4 0°; O2-C3-C5-C6 -180°; C5-C6-N7-C8 -174°; C6-N7-C8-C9 61°; hydrogen bond N7-H···O4 1.80 Å", "energy_above_the_lowest_kcal_per_mol": 0.62}
{"conformer": "4", "shape": "C1-O2-C3-O4 1°; O2-C3-C5-C6 -2°; C5-C6-N7-C8 155°; C6-N7-C8-C9 -62°", "energy_above_the_lowest_kcal_per_mol": 1.88}
{"conformer": "5", "shape": "C1-O2-C3-O4 -1°; O2-C3-C5-C6 -1°; C5-C6-N7-C8 165°; C6-N7-C8-C9 -69°", "energy_above_the_lowest_kcal_per_mol": 3.58}

### COC(=O)c1c(NC=O)cccc1OCBr

{"conformer": "1", "shape": "C1-O2-C3-O4 -3°; O2-C3-C5-C6 142°; C5-C6-N7-C8 -167°; C6-N7-C8-O9 1°; C12-C13-O14-C15 -9°; hydrogen bond N7-H···O4 1.88 Å", "energy_above_the_lowest_kcal_per_mol": 0.00}
{"conformer": "2", "shape": "C1-O2-C3-O4 2°; O2-C3-C5-C6 -142°; C5-C6-N7-C8 168°; C6-N7-C8-O9 -1°; C12-C13-O14-C15 -3°; hydrogen bond N7-H···O4 1.88 Å", "energy_above_the_lowest_kcal_per_mol": 0.08}
{"conformer": "3", "shape": "C1-O2-C3-O4 3°; O2-C3-C5-C6 -142°; C5-C6-N7-C8 166°; C6-N7-C8-O9 -1°; C12-C13-O14-C15 59°; hydrogen bond N7-H···O4 1.90 Å", "energy_above_the_lowest_kcal_per_mol": 1.22}
{"conformer": "4", "shape": "C1-O2-C3-O4 2°; O2-C3-C5-C6 -138°; C5-C6-N7-C8 149°; C6-N7-C8-O9 179°; C12-C13-O14-C15 -6°; hydrogen bond N7-H···O4 2.00 Å", "energy_above_the_lowest_kcal_per_mol": 1.98}
{"conformer": "5", "shape": "C1-O2-C3-O4 4°; O2-C3-C5-C6 -143°; C5-C6-N7-C8 169°; C6-N7-C8-O9 -2°; C12-C13-O14-C15 79°; hydrogen bond N7-H···O4 1.90 Å", "energy_above_the_lowest_kcal_per_mol": 2.80}

### COC(=O)c1c(NN)ncc(NO[C@@H](F)[N+](=O)[O-])c1N

{"conformer": "1", "shape": "C1-O2-C3-O4 -1°; O2-C3-C5-C6 0°; C5-C6-N7-N8 -177°; C6-N7-N8-H25 52°; C10-C11-N12-O13 -120°; hydrogen bond N20-H···O4 1.84 Å; hydrogen bond N20-H···O13 2.19 Å", "energy_above_the_lowest_kcal_per_mol": 0.00}
{"conformer": "2", "shape": "C1-O2-C3-O4 0°; O2-C3-C5-C6 -5°; C5-C6-N7-N8 175°; C6-N7-N8-H25 -46°; C10-C11-N12-O13 88°; hydrogen bond N20-H···O4 1.86 Å", "energy_above_the_lowest_kcal_per_mol": 0.03}
{"conformer": "3", "shape": "C1-O2-C3-O4 0°; O2-C3-C5-C6 -180°; C5-C6-N7-N8 179°; C6-N7-N8-H25 -56°; C10-C11-N12-O13 79°; hydrogen bond N7-H···O4 1.85 Å", "energy_above_the_lowest_kcal_per_mol": 0.35}
{"conformer": "4", "shape": "C1-O2-C3-O4 0°; O2-C3-C5-C6 -5°; C5-C6-N7-N8 177°; C6-N7-N8-H25 62°; C10-C11-N12-O13 70°; hydrogen bond N20-H···O4 1.86 Å", "energy_above_the_lowest_kcal_per_mol": 0.53}
{"conformer": "5", "shape": "C1-O2-C3-O4 -2°; O2-C3-C5-C6 153°; C5-C6-N7-N8 -30°; C6-N7-N8-H25 82°; C10-C11-N12-O13 -122°; hydrogen bond N8-H···O4 2.05 Å; hydrogen bond N20-H···O13 2.16 Å", "energy_above_the_lowest_kcal_per_mol": 7.59}

### COC(=O)c1c(NO)cccc1B(O)O

{"conformer": "1", "shape": "C1-O2-C3-O4 5°; O2-C3-C5-C6 -164°; C5-C6-N7-O8 -162°; C6-N7-O8-H20 63°; C11-C12-B13-O14 -95°; hydrogen bond N7-H···O4 1.95 Å", "energy_above_the_lowest_kcal_per_mol": 0.00}
{"conformer": "2", "shape": "C1-O2-C3-O4 0°; O2-C3-C5-C6 -5°; C5-C6-N7-O8 157°; C6-N7-O8-H20 120°; C11-C12-B13-O14 86°", "energy_above_the_lowest_kcal_per_mol": 2.64}
{"conformer": "3", "shape": "C1-O2-C3-O4 163°; O2-C3-C5-C6 -62°; C5-C6-N7-O8 141°; C6-N7-O8-H20 126°; C11-C12-B13-O14 24°; hydrogen bond O15-H···O4 1.87 Å", "energy_above_the_lowest_kcal_per_mol": 5.39}
{"conformer": "4", "shape": "C1-O2-C3-O4 2°; O2-C3-C5-C6 -7°; C5-C6-N7-O8 -63°; C6-N7-O8-H20 101°; C11-C12-B13-O14 81°", "energy_above_the_lowest_kcal_per_mol": 5.81}

### COC(=O)c1c(O)c([C@@H](CO)C(F)F)c(NC(C)=O)c(S)c1NO

{"conformer": "1", "shape": "C1-O2-C3-O4 2°; O2-C3-C5-C6 -173°; C5-C6-O7-H28 -1°; C6-C8-C9-C10 -83°; C8-C9-C10-O11 -59°; hydrogen bond O7-H···O4 1.62 Å; hydrogen bond N16-H···O11 2.16 Å", "energy_above_the_lowest_kcal_per_mol": 0.00}
{"conformer": "2", "shape": "C1-O2-C3-O4 -2°; O2-C3-C5-C6 171°; C5-C6-O7-H28 4°; C6-C8-C9-C10 129°; C8-C9-C10-O11 -47°; hydrogen bond O7-H···O4 1.64 Å; hydrogen bond O11-H···O19 2.08 Å", "energy_above_the_lowest_kcal_per_mol": 0.89}
{"conformer": "3", "shape": "C1-O2-C3-O4 1°; O2-C3-C5-C6 153°; C5-C6-O7-H28 4°; C6-C8-C9-C10 130°; C8-C9-C10-O11 104°; hydrogen bond O7-H···O4 1.66 Å", "energy_above_the_lowest_kcal_per_mol": 2.11}
{"conformer": "4", "shape": "C1-O2-C3-O4 1°; O2-C3-C5-C6 29°; C5-C6-O7-H28 -9°; C6-C8-C9-C10 93°; C8-C9-C10-O11 61°; hydrogen bond O24-H···O4 1.95 Å", "energy_above_the_lowest_kcal_per_mol": 4.02}
{"conformer": "5", "shape": "C1-O2-C3-O4 1°; O2-C3-C5-C6 152°; C5-C6-O7-H28 7°; C6-C8-C9-C10 -35°; C8-C9-C10-O11 -46°; hydrogen bond O7-H···O4 1.65 Å", "energy_above_the_lowest_kcal_per_mol": 4.70}

### COC(=O)c1c(O)cc(N)cc1Cl

{"conformer": "1", "shape": "C1-O2-C3-O4 -1°; O2-C3-C5-C6 175°; C5-C6-O7-H17 1°; C8-C9-N10-H19 22°; hydrogen bond O7-H···O4 1.64 Å", "energy_above_the_lowest_kcal_per_mol": 0.00}
{"conformer": "2", "shape": "C1-O2-C3-O4 2°; O2-C3-C5-C6 27°; C5-C6-O7-H17 -10°; C8-C9-N10-H19 23°", "energy_above_the_lowest_kcal_per_mol": 3.81}
{"conformer": "3", "shape": "C1-O2-C3-O4 -1°; O2-C3-C5-C6 -84°; C5-C6-O7-H17 -180°; C8-C9-N10-H19 -158°", "energy_above_the_lowest_kcal_per_mol": 9.19}